# Bond strengths, calculated (gas phase, 298.15 K, some bonds left out, from a machine-learned potential, ±0.4 kcal/mol)

## Cc1c[nH]cn1

| bond | radicals formed | bond dissociation enthalpy (kcal/mol) |
| --- | --- | --- |
| C-C | methyl radical, [CH3] + [c]1c[nH]cn1 | 109.5 |
| C-H | [CH2]c1c[nH]cn1 + hydrogen atom, [H] | 91.1 |
| C-H | Cc1[c][nH]cn1 + hydrogen atom, [H] | 120.2 |
| C-H | Cc1c[nH][c]n1 + hydrogen atom, [H] | 116.5 |

## Cc1nc(C=O)c[nH]1

| bond | radicals formed | bond dissociation enthalpy (kcal/mol) |
| --- | --- | --- |
| C-C | methyl radical, [CH3] + O=Cc1c[nH][c]n1 | 110.7 |
| C-C | Cc1n[c]c[nH]1 + formyl radical, [CH]=O | 105.6 |
| C-H | [CH2]c1nc(C=O)c[nH]1 + hydrogen atom, [H] | 90.7 |
| C-H | Cc1nc([C]=O)c[nH]1 + hydrogen atom, [H] | 92.1 |
| C-H | Cc1nc(C=O)[c][nH]1 + hydrogen atom, [H] | 121.4 |
| N-H | CC1=NC(C=O)=C[N]1 + hydrogen atom, [H] | 95.4 |

## Cc1nc(Cl)c[nH]1

| bond | radicals formed | bond dissociation enthalpy (kcal/mol) |
| --- | --- | --- |
| C-C | methyl radical, [CH3] + Clc1c[nH][c]n1 | 110.9 |
| C-Cl | Cc1n[c]c[nH]1 + chlorine atom, [Cl] | 100.2 |
| C-H | [CH2]c1nc(Cl)c[nH]1 + hydrogen atom, [H] | 89.6 |
| C-H | Cc1nc(Cl)[c][nH]1 + hydrogen atom, [H] | 121.8 |
| N-H | CC1=NC(Cl)=C[N]1 + hydrogen atom, [H] | 90.1 |